# Calculated proton affinities of CC(=O)C=CCC=O (gas phase, 298.15 K, ±0.02 eV)

ion formed: atom | proton affinity (eV)
CC(=[OH+])C=CCC=O: O | 9.079